Effects of one substituent (computed, isolated molecules, 298.15 K, machine-learned potential, ±0.03 eV)

Bond dissociation enthalpy

substituent: molecule | product | bond dissociation enthalpy (eV)
- H: CCCCOC(C)=O | [CH2]C + [CH2]COC(C)=O | 3.894
- methyl: CCCCCOC(C)=O | [CH2]CC + [CH2]COC(C)=O | 3.902
- formyl: CC(=O)OCCCCC=O | [CH2]COC(C)=O + [CH2]CC=O | 3.903
- ethyl: CCCCCCOC(C)=O | [CH2]CCC + [CH2]COC(C)=O | 3.909
- dimethylamino: CC(=O)OCCCCN(C)C | [CH2]COC(C)=O + [CH2]CN(C)C | 3.916
- amino: CC(=O)OCCCCN | [CH2]COC(C)=O + [CH2]CN | 3.928
- carboxy: CC(=O)OCCCCC(=O)O | [CH2]COC(C)=O + [CH2]CC(=O)O | 3.930
- hydroxy: CC(=O)OCCCCO | [CH2]COC(C)=O + [CH2]CO | 3.936
- acetyl: CC(=O)CCCCOC(C)=O | [CH2]CC(C)=O + [CH2]COC(C)=O | 3.937
- phenyl: CC(=O)OCCCCc1ccccc1 | [CH2]COC(C)=O + [CH2]Cc1ccccc1 | 3.945
- methoxycarbonyl: COC(=O)CCCCOC(C)=O | [CH2]CC(=O)OC + [CH2]COC(C)=O | 3.949
- diazomethyl: CC(=O)OCCCCC=[N+]=[N-] | [CH2]COC(C)=O + [CH2]CC=[N+]=[N-] | 3.958
- methoxy: COCCCCOC(C)=O | [CH2]COC + [CH2]COC(C)=O | 3.966
- ethynyl: C#CCCCCOC(C)=O | C#CC[CH2] + [CH2]COC(C)=O | 3.969
- fluoro: CC(=O)OCCCCF | [CH2]COC(C)=O + [CH2]CF | 3.969
- nitrooxy: CC(=O)OCCCCO[N+](=O)[O-] | [CH2]COC(C)=O + [CH2]CO[N+](=O)[O-] | 3.970
- nitroamino: CC(=O)OCCCCN[N+](=O)[O-] | [CH2]COC(C)=O + [CH2]CN[N+](=O)[O-] | 4.012
- acetamido: CC(=O)NCCCCOC(C)=O | [CH2]CNC(C)=O + [CH2]COC(C)=O | 4.042
- hydroperoxy: CC(=O)OCCCCOO | [CH2]COC(C)=O + [CH2]COO | 4.077
- dimethoxyphosphoryloxy: COP(=O)(OC)OCCCCOC(C)=O | [CH2]COP(=O)(OC)OC + [CH2]COC(C)=O | 4.116

- amino: NCc1cccc(-c2ccc(N)cc2)c1 | NCc1[c]ccc(-c2ccc(N)cc2)c1 + [H] | 4.888
- H: Cc1cccc(-c2ccc(N)cc2)c1 | Cc1[c]ccc(-c2ccc(N)cc2)c1 + [H] | 4.892
- hydroxymethyl: Nc1ccc(-c2cccc(CCO)c2)cc1 | Nc1ccc(-c2cc[c]c(CCO)c2)cc1 + [H] | 4.896
- aminomethyl: NCCc1cccc(-c2ccc(N)cc2)c1 | NCCc1[c]ccc(-c2ccc(N)cc2)c1 + [H] | 4.900
- methylthio: CSCc1cccc(-c2ccc(N)cc2)c1 | CSCc1[c]ccc(-c2ccc(N)cc2)c1 + [H] | 4.902
- chloro: Nc1ccc(-c2cccc(CCl)c2)cc1 | Nc1ccc(-c2cc[c]c(CCl)c2)cc1 + [H] | 4.918

Deprotonation enthalpy

substituent: molecule | product | deprotonation enthalpy (eV)
- methylsulfonyl: C[Si](C)(C)CC(=O)C(O)S(C)(=O)=O | C[Si](C)(C)[CH-]C(=O)C(O)S(C)(=O)=O | 14.576
- 4-cyanophenyl: C[Si](C)(C)CC(=O)C(O)c1ccc(C#N)cc1 | C[Si](C)(C)[CH-]C(=O)C(O)c1ccc(C#N)cc1 | 14.697
- carboxy: C[Si](C)(C)CC(=O)C(O)C(=O)O | C[Si](C)(C)[CH-]C(=O)C(O)C(=O)O | 14.697
- 4-fluorophenyl: C[Si](C)(C)CC(=O)C(O)c1ccc(F)cc1 | C[Si](C)(C)[CH-]C(=O)C(O)c1ccc(F)cc1 | 14.909
- 4-methoxyphenyl: COc1ccc(C(O)C(=O)C[Si](C)(C)C)cc1 | COc1ccc(C(O)C(=O)[CH-][Si](C)(C)C)cc1 | 15.067
- H: C[Si](C)(C)CC(=O)CO | C[Si](C)(C)[CH-]C(=O)CO | 15.161